Computed reaction enthalpies from bond strengths (isolated molecules, 298.15 K, bond dissociation enthalpies in kcal/mol, ±0.6 kcal/mol)

Nc1ccc(CC(=O)OCB(O)O)cc1 + N (ammonia) → NCc1ccc(N)cc1 + O=COCB(O)O
Broken: C-C in Nc1ccc(CC(=O)OCB(O)O)cc1 82.1, N-H in N (ammonia) 107.2
Formed: C-N in NCc1ccc(N)cc1 72.2, C-H in O=COCB(O)O 100.0
ΔH = 189.3 - 172.2 = 17.1 kcal/mol